A distorted molecule: calculated positions (Å) and forces (eV/Å, ±0.009); atoms in the order of the SMILES, hydrogens last

**COC(=O)[C@@H](O)/C=C\C(=O)CCl**

Energy above the relaxed shape: 0.179 eV

21
positions, forces
C -2.309 -1.667 1.149 -0.035 0.020 0.010
O -1.261 -0.984 0.445 -0.020 -0.017 -0.059
C -1.424 -0.927 -0.868 0.047 0.031 0.069
O -2.371 -1.375 -1.469 -0.017 -0.012 -0.020
C -0.263 -0.250 -1.588 -0.122 -0.082 -0.101
O -0.579 -0.139 -2.953 -2.711 -1.572 -0.536
C 0.000 1.119 -1.034 -0.012 0.004 -0.008
C 0.877 1.462 -0.082 0.003 -0.011 0.006
C 1.806 0.533 0.593 -0.008 -0.023 0.000
O 1.811 -0.671 0.433 0.010 0.016 0.004
C 2.845 1.164 1.503 0.025 -0.001 -0.007
Cl 2.058 2.126 2.779 -0.008 0.004 0.006
H -2.025 -1.629 2.193 0.002 -0.001 0.004
H -3.259 -1.165 0.986 0.020 -0.009 0.006
H -2.380 -2.695 0.805 0.002 -0.010 -0.002
H 0.609 -0.889 -1.434 -0.005 -0.006 0.003
H -1.486 -0.675 -3.090 2.844 1.652 0.628
H -0.597 1.894 -1.499 -0.007 0.001 -0.003
H 0.950 2.502 0.204 0.005 0.017 0.001
H 3.489 1.838 0.941 -0.004 -0.007 0.008
H 3.428 0.382 1.975 -0.010 0.010 -0.008